Computed molecules in contact (isolated molecules, best geometry found, against the relaxed molecules far apart, machine-learned potential, ±0.004 eV)

pair: energy gained on contact (eV)
[SiH3]C/C=C/Br with ethylene oxide (C1CO1): 0.206
C1=CCC=CC1 with N-methylacetamide (CNC(C)=O): 0.206
N=CCBr with dimethylamine (CNC): 0.231
acetate (CC(=O)[O-]) with dimethyl sulfide (CSC): 0.521